## Bond dissociation enthalpy by substituent (calculated, gas phase, 298.15 K, machine-learned potential, ±2 kJ/mol)

substituent: molecule, product, bond dissociation enthalpy (kJ/mol)
- propargyl: C#CCCC(CC)OC(C)=O, C#CCCC([O])CC + C[C]=O, 417.4
- methoxy: CCC(COC)OC(C)=O, CCC([O])COC + C[C]=O, 420.0
- vinyl: C=CCC(CC)OC(C)=O, C=CCC([O])CC + C[C]=O, 422.4
- aminomethyl: CCC(CCN)OC(C)=O, CCC([O])CCN + C[C]=O, 423.5
- H: CCC(C)OC(C)=O, CCC(C)[O] + C[C]=O, 423.5
- 4-pyridyl: CCC(Cc1ccncc1)OC(C)=O, CCC([O])Cc1ccncc1 + C[C]=O, 424.8
- 4-(trifluoromethyl)phenyl: CCC(Cc1ccc(C(F)(F)F)cc1)OC(C)=O, CCC([O])Cc1ccc(C(F)(F)F)cc1 + C[C]=O, 425.4
- hydroxymethyl: CCC(CCO)OC(C)=O, CCC([O])CCO + C[C]=O, 429.0

- dimethylamino: CN(C)c1ccc(Br)cc1, CN(C)c1c[c]c(Br)cc1 + [H], 474.9
- isopropyl: CC(C)c1ccc(Br)cc1, CC(C)c1c[c]c(Br)cc1 + [H], 475.9
- ethyl: CCc1ccc(Br)cc1, CCc1c[c]c(Br)cc1 + [H], 476.3
- hydroxymethyl: OCc1ccc(Br)cc1, OCc1c[c]c(Br)cc1 + [H], 477.0
- H: Brc1ccccc1, Brc1[c]cccc1 + [H], 477.1
- acetyl: CC(=O)c1ccc(Br)cc1, CC(=O)c1c[c]c(Br)cc1 + [H], 477.2
- bromo: Brc1ccc(Br)cc1, Brc1[c]cc(Br)cc1 + [H], 477.6
- formyl: O=Cc1ccc(Br)cc1, O=Cc1c[c]c(Br)cc1 + [H], 477.8
- methoxycarbonyl: COC(=O)c1ccc(Br)cc1, COC(=O)c1c[c]c(Br)cc1 + [H], 478.1
- fluoro: Fc1ccc(Br)cc1, Fc1c[c]c(Br)cc1 + [H], 478.3
- nitro: O=[N+]([O-])c1ccc(Br)cc1, O=[N+]([O-])c1c[c]c(Br)cc1 + [H], 480.4